# Bond lengths and angles of OB(O)O[C@@H](c1ccncc1)C1CCC1, calculated (gas phase, atoms numbered as in the SMILES, hydrogens last)

bond     length (Å)
O1-B2    1.366
B2-O3    1.365
B2-O4    1.361
O4-C5    1.426
C5-C6    1.505
C6:C7    1.391
C7:C8    1.389
C8:N9    1.336
N9:C10   1.335
C10:C11  1.390
C5-C12   1.514
C12-C13  1.544
C13-C14  1.545
C14-C15  1.545
C11:C6   1.390
C15-C12  1.545

angle       value (degrees)
O1-B2-O3    119.4
O1-B2-O4    119.4
O3-B2-O4    121.1
B2-O4-C5    121.3
O4-C5-C6    109.4
O4-C5-C12   108.6
C6-C5-C12   110.9
C5-C6-C7    121.7
C5-C6-C11   120.7
C7-C6-C11   117.5
C6-C7-C8    118.9
C7-C8-N9    124.0
C8-N9-C10   116.5
N9-C10-C11  123.8